**Computed bonds broken and formed (isolated molecules, 298.15 K, bond dissociation enthalpies in kJ/mol, ±2 kJ/mol)**

COC(=O)c1ncncn1 + O (water) → COO (methyl hydroperoxide) + O=Cc1ncncn1
Broken: O-C in COC(=O)c1ncncn1 411.3, O-H in O (water) 496.4
Formed: O-O in COO (methyl hydroperoxide) 184.3, C-H in O=Cc1ncncn1 379.3
ΔH = 907.7 - 563.6 = 344.1 kJ/mol

C#Cc1nc(N(C)C)cc([N+](=O)[O-])n1 + OO (hydrogen peroxide) → C#CO (hydroxyacetylene) + CN(C)c1cc([N+](=O)[O-])nc(O)n1
Broken: C-C in C#Cc1nc(N(C)C)cc([N+](=O)[O-])n1 556.0, O-O in OO (hydrogen peroxide) 209.5
Formed: C-O in C#CO (hydroxyacetylene) 512.3, C-O in CN(C)c1cc([N+](=O)[O-])nc(O)n1 497.4
ΔH = 765.5 - 1009.7 = -244.2 kJ/mol